Deprotonation enthalpies, computed (gas phase, 298.15 K, ±0.6 kcal/mol)

NC(N)C(=O)OCCc1ccccc1:

| ion formed | atom | deprotonation enthalpy (kcal/mol) |
| --- | --- | --- |
| N[C-](N)C(=O)OCCc1ccccc1 | C | 370.0 |
| [NH-]C(N)C(=O)OCCc1ccccc1 | N | 377.1 |

CC(=O)c1c[nH]c2cc(C(C)C)ccc12:

| ion formed | atom | deprotonation enthalpy (kcal/mol) |
| --- | --- | --- |
| CC(=O)c1c[n-]c2cc(C(C)C)ccc12 | N | 336.7 |
| [CH2-]C(=O)c1c[nH]c2cc(C(C)C)ccc12 | C | 367.8 |